## Computed geometry and vibrations (gas phase, Å, at the energy minimum)

### CCc1ncccc1CCO, C9H13NO

24
C9H13NO
C 1.113 1.374 2.147
H 0.050 -1.329 -1.653
H 1.570 -1.981 -1.054
C -1.445 0.567 -0.524
C -1.147 1.349 -1.801
H 1.304 2.108 2.916
H -2.042 1.404 -2.418
N 1.818 -0.607 1.000
C -0.022 1.438 1.352
H 2.898 0.236 2.530
H -0.749 2.228 1.489
H -2.248 1.077 0.009
H -1.173 -2.545 0.195
C -0.174 -2.841 -0.127
O -0.775 2.690 -1.538
H -0.369 0.841 -2.379
H 0.368 -3.199 0.747
C -0.238 0.474 0.370
H 0.045 2.675 -1.039
H -1.809 -0.425 -0.793
H -0.273 -3.664 -0.833
C 0.571 -1.664 -0.757
C 2.001 0.331 1.932
C 0.727 -0.538 0.228

Harmonic vibrations (cm^-1): 63, 79, 88, 120, 160, 219, 239, 329, 333, 356, 414, 441, 484, 559, 584, 607, 714, 794, 798, 812, 842, 883, 951, 971, 992, 998, 1041, 1047, 1088, 1090, 1098, 1145, 1181, 1207, 1229, 1261, 1270, 1287, 1325, 1362, 1366, 1392, 1410, 1421, 1475, 1484, 1490, 1502, 1506, 1515, 1517, 1619, 1635, 3018, 3038, 3054, 3066, 3103, 3105, 3110, 3120, 3129, 3172, 3178, 3210, 3824
Zero-point energy: 5.636 eV
Entropy at 298.15 K (vibrations below 60 cm^-1 counted as 60): 429.6 J/(mol K)
Rotational constants (GHz): 1.322, 1.003, 0.652

### CCc1ncccc1CO, C8H11NO

21
C8H11NO
H -1.450 0.011 -2.608
H 3.716 -0.612 0.005
C -1.960 0.331 -1.701
C 1.953 -1.386 -0.947
H -1.047 1.768 0.908
H -2.099 -0.272 0.375
C 1.896 0.294 0.732
H -1.681 1.367 -1.505
H -0.430 -0.051 2.948
C -0.091 -0.557 -0.305
H 2.386 0.956 1.436
C 0.511 0.315 0.619
H -3.034 0.299 -1.879
C -0.303 1.231 1.491
N 0.623 -1.385 -1.074
C -1.577 -0.573 -0.530
H -1.863 -1.599 -0.756
C 2.639 -0.570 -0.061
H 0.359 1.971 1.948
O -1.038 0.534 2.491
H 2.488 -2.074 -1.588

Harmonic vibrations (cm^-1): 64, 94, 111, 153, 224, 266, 278, 335, 366, 418, 472, 554, 589, 626, 728, 796, 800, 820, 869, 964, 977, 995, 997, 1042, 1058, 1087, 1098, 1148, 1187, 1215, 1259, 1268, 1287, 1326, 1359, 1369, 1408, 1426, 1479, 1491, 1499, 1505, 1519, 1526, 1621, 1638, 3025, 3036, 3072, 3104, 3106, 3121, 3132, 3169, 3173, 3209, 3835
Zero-point energy: 4.854 eV
Entropy at 298.15 K (vibrations below 60 cm^-1 counted as 60): 404.5 J/(mol K)
Rotational constants (GHz): 1.642, 1.305, 0.822

### CCc1ncccc1[S@@](C)=O, C8H11NOS

22
C8H11NOS
C -0.635 -1.710 -1.162
H 0.417 -2.651 -2.790
C 0.784 -0.350 0.242
C -0.478 -0.863 -0.073
C 1.457 1.954 0.974
O -3.003 -1.434 0.385
H -2.397 1.031 -0.763
H -1.613 -2.124 -1.366
C 0.481 -1.998 -1.932
H -1.469 1.762 0.588
S -1.936 -0.566 0.935
H 2.593 -1.649 -2.132
H 1.672 2.582 1.837
C -2.280 1.090 0.316
C 1.697 -1.438 -1.562
H 1.842 0.110 2.003
H 0.676 2.439 0.387
N 1.855 -0.639 -0.506
C 1.038 0.554 1.416
H -3.208 1.406 0.787
H 0.159 0.599 2.061
H 2.350 1.894 0.356

Harmonic vibrations (cm^-1): 69, 92, 109, 150, 176, 217, 232, 241, 292, 326, 360, 415, 472, 483, 548, 590, 676, 694, 771, 801, 818, 824, 952, 971, 983, 994, 1012, 1037, 1078, 1092, 1094, 1123, 1158, 1215, 1255, 1281, 1317, 1329, 1363, 1410, 1454, 1461, 1469, 1479, 1496, 1503, 1520, 1608, 1622, 3041, 3047, 3051, 3093, 3117, 3136, 3158, 3160, 3176, 3192, 3212
Zero-point energy: 4.836 eV
Entropy at 298.15 K (vibrations below 60 cm^-1 counted as 60): 433.0 J/(mol K)
Rotational constants (GHz): 1.275, 0.904, 0.588

### CN(C)c1cccnc1, C7H10N2

19
C7H10N2
C -0.603 1.166 0.627
H -2.064 2.733 0.718
C -0.263 -0.054 0.030
N -2.292 0.055 -1.287
H 1.567 -1.389 -1.530
H 2.251 -2.223 -0.121
C 1.347 -1.779 -0.529
C -2.605 1.205 -0.687
C 1.927 -0.006 1.057
C -1.156 -0.545 -0.941
H 2.765 -0.671 1.245
H 0.606 -2.570 -0.624
H -3.533 1.671 -0.989
H -0.944 -1.466 -1.465
N 0.884 -0.753 0.383
H 0.040 1.625 1.361
H 2.283 0.848 0.467
H 1.577 0.362 2.019
C -1.786 1.792 0.266

Harmonic vibrations (cm^-1): 65, 132, 180, 194, 284, 296, 414, 418, 467, 524, 564, 628, 719, 774, 808, 903, 927, 968, 985, 1026, 1072, 1086, 1133, 1149, 1162, 1196, 1223, 1265, 1304, 1379, 1385, 1451, 1466, 1486, 1498, 1503, 1517, 1531, 1539, 1613, 1640, 2983, 2989, 3090, 3092, 3136, 3144, 3183, 3198, 3202, 3223
Zero-point energy: 4.408 eV
Entropy at 298.15 K (vibrations below 60 cm^-1 counted as 60): 375.1 J/(mol K)
Rotational constants (GHz): 3.586, 1.259, 0.948

### CN(C)c1cccnc1C(=O)N=[N+]=[N-], C8H9N5O

23
C8H9N5O
C -0.011 -2.063 0.236
N -1.128 -3.799 1.023
H -2.554 1.497 -1.442
C 1.794 1.492 1.564
H -1.249 0.077 -2.859
C 0.185 0.454 0.109
N -0.630 -2.696 1.342
N 1.573 -0.887 1.568
C 0.619 -0.767 0.648
H 0.215 1.046 -2.592
H 0.206 -0.699 -2.231
H 2.279 2.370 1.964
H -1.162 2.558 -1.216
O 0.017 -2.526 -0.877
H -2.004 1.874 0.195
C -0.385 0.209 -2.210
H 2.941 0.099 2.741
N -1.606 -4.797 0.832
H 0.479 2.579 0.264
C 2.163 0.228 2.001
C -1.677 1.671 -0.823
N -0.856 0.473 -0.850
C 0.790 1.605 0.612

Harmonic vibrations (cm^-1): 12, 68, 75, 94, 129, 156, 200, 235, 258, 291, 298, 324, 372, 395, 472, 523, 546, 562, 584, 591, 669, 736, 789, 803, 828, 888, 952, 968, 997, 1027, 1075, 1084, 1123, 1135, 1183, 1186, 1204, 1216, 1255, 1294, 1308, 1354, 1446, 1468, 1476, 1489, 1493, 1509, 1511, 1530, 1615, 1626, 1760, 2209, 2964, 2968, 3085, 3094, 3135, 3173, 3184, 3200, 3214
Zero-point energy: 4.737 eV
Entropy at 298.15 K (vibrations below 60 cm^-1 counted as 60): 471.8 J/(mol K)
Rotational constants (GHz): 1.028, 0.541, 0.402

### CN(C)c1cccnc1C(=O)OO, C8H10N2O3

23
C8H10N2O3
C -0.273 -0.391 0.354
C 1.406 -0.571 -1.437
C -1.218 -1.132 1.087
H 1.129 -2.420 1.335
C 0.430 1.941 -0.343
O 1.609 1.965 -0.068
H 1.648 3.442 -1.136
H 1.535 -1.454 -2.064
C -2.600 0.817 1.246
N -1.710 1.555 0.594
H 2.364 -0.063 -1.328
H -3.109 -1.095 2.088
C -2.376 -0.526 1.534
H -3.503 1.317 1.565
O -0.127 2.832 -1.179
O 0.862 3.782 -1.614
H -1.054 -2.181 1.279
H 0.718 0.097 -1.952
H 0.560 -3.081 -0.214
C 1.198 -2.321 0.254
C -0.575 0.981 0.188
N 0.859 -0.977 -0.154
H 2.228 -2.516 -0.033

Harmonic vibrations (cm^-1): 38, 85, 95, 129, 148, 197, 222, 227, 252, 302, 327, 357, 404, 425, 470, 500, 540, 557, 577, 659, 742, 784, 805, 811, 904, 911, 924, 980, 990, 1084, 1096, 1100, 1137, 1153, 1166, 1197, 1223, 1288, 1304, 1343, 1407, 1456, 1468, 1471, 1497, 1501, 1506, 1513, 1518, 1546, 1599, 1636, 1767, 2985, 3028, 3092, 3100, 3121, 3137, 3187, 3203, 3222, 3509
Zero-point energy: 4.892 eV
Entropy at 298.15 K (vibrations below 60 cm^-1 counted as 60): 455.8 J/(mol K)
Rotational constants (GHz): 1.105, 0.722, 0.467